Calculated conformers (gas phase, atoms numbered as in the SMILES, hydrogens last, ±0.1 kcal/mol):

CP(C)CC(=S)[N+](=O)[O-]

| conformer | shape | ΔE (kcal/mol) |
| --- | --- | --- |
| 1 | C1-P2-C4-C5 52°; P2-C4-C5-S6 94°; C4-C5-N7-O8 -39° | 0.00 |
| 2 | C1-P2-C4-C5 76°; P2-C4-C5-S6 -108°; C4-C5-N7-O8 49° | 1.53 |
| 3 | C1-P2-C4-C5 69°; P2-C4-C5-S6 91°; C4-C5-N7-O8 136° | 1.83 |
| 4 | C1-P2-C4-C5 173°; P2-C4-C5-S6 67°; C4-C5-N7-O8 -150° | 2.65 |

CP(C)CC(=S)[Si](C)(C)C

| conformer | shape | ΔE (kcal/mol) |
| --- | --- | --- |
| 1 | C1-P2-C4-C5 -75°; P2-C4-C5-S6 105°; C4-C5-Si7-C8 -17° | 0.00 |
| 2 | C1-P2-C4-C5 178°; P2-C4-C5-S6 -104°; C4-C5-Si7-C8 14° | 0.00 |
| 3 | C1-P2-C4-C5 -31°; P2-C4-C5-S6 -85°; C4-C5-Si7-C8 -124° | 1.33 |

CP(C)CC(=S)c1cccs1

| conformer | shape | ΔE (kcal/mol) |
| --- | --- | --- |
| 1 | C1-P2-C4-C5 -40°; P2-C4-C5-S6 -87°; C4-C5-C7-C8 7° | 0.00 |
| 2 | C1-P2-C4-C5 69°; P2-C4-C5-S6 -103°; C4-C5-C7-C8 -2° | 0.29 |
| 3 | C1-P2-C4-C5 39°; P2-C4-C5-S6 87°; C4-C5-C7-C8 170° | 0.84 |
| 4 | C1-P2-C4-C5 33°; P2-C4-C5-S6 86°; C4-C5-C7-C8 172° | 0.85 |
| 5 | C1-P2-C4-C5 -74°; P2-C4-C5-S6 99°; C4-C5-C7-C8 176° | 1.46 |

CP(C)CC(N)=S

| conformer | shape | ΔE (kcal/mol) |
| --- | --- | --- |
| 1 | C1-P2-C4-C5 -171°; P2-C4-C5-N6 -59°; C4-C5-N6-H16 11° | 0.00 |
| 2 | C1-P2-C4-C5 -63°; P2-C4-C5-N6 -93°; C4-C5-N6-H16 -3° | 0.70 |
| 3 | C1-P2-C4-C5 164°; P2-C4-C5-N6 -107°; C4-C5-N6-H16 178° | 2.35 |

CS(=O)(=O)C(=S)Cc1ccc(C(F)(F)F)cc1

| conformer | shape | ΔE (kcal/mol) |
| --- | --- | --- |
| 1 | C1-S2-C5-S6 5°; S2-C5-C7-C8 111°; C5-C7-C8-C9 -84°; C10-C11-C12-F13 -57° | 0.00 |
| 2 | C1-S2-C5-S6 7°; S2-C5-C7-C8 110°; C5-C7-C8-C9 -88°; C10-C11-C12-F13 -116° | 0.03 |
| 3 | C1-S2-C5-S6 6°; S2-C5-C7-C8 107°; C5-C7-C8-C9 88°; C10-C11-C12-F13 60° | 0.04 |
| 4 | C1-S2-C5-S6 7°; S2-C5-C7-C8 105°; C5-C7-C8-C9 86°; C10-C11-C12-F13 -78° | 0.06 |
| 5 | C1-S2-C5-S6 -69°; S2-C5-C7-C8 -81°; C5-C7-C8-C9 103°; C10-C11-C12-F13 -22° | 1.45 |

CS(=O)(=O)C(=S)Cc1ccncc1

| conformer | shape | ΔE (kcal/mol) |
| --- | --- | --- |
| 1 | C1-S2-C5-S6 5°; S2-C5-C7-C8 111°; C5-C7-C8-C9 -84° | 0.00 |
| 2 | C1-S2-C5-S6 7°; S2-C5-C7-C8 109°; C5-C7-C8-C9 -86° | 0.01 |
| 3 | C1-S2-C5-S6 -22°; S2-C5-C7-C8 69°; C5-C7-C8-C9 76° | 1.11 |
| 4 | C1-S2-C5-S6 -55°; S2-C5-C7-C8 -89°; C5-C7-C8-C9 -78° | 1.42 |
| 5 | C1-S2-C5-S6 -65°; S2-C5-C7-C8 -83°; C5-C7-C8-C9 -76° | 1.44 |